## Vibrations, computed (gas phase, harmonic)

### CO[C@](O)(Cc1ccc(Cl)cc1)C(=O)O, C10H11ClO4

Vibrational wavenumbers, cm⁻¹: 32, 40, 70, 72, 101, 130, 171, 197, 216, 264, 287, 318, 336, 374, 405, 418, 439, 465, 489, 514, 572, 612, 634, 645, 681, 731, 754, 796, 831, 844, 855, 924, 965, 986, 1032, 1038, 1065, 1117, 1120, 1130, 1179, 1184, 1196, 1200, 1231, 1234, 1274, 1314, 1336, 1349, 1368, 1438, 1458, 1477, 1486, 1505, 1521, 1532, 1620, 1648, 1804, 3018, 3073, 3104, 3134, 3160, 3183, 3198, 3211, 3214, 3735, 3763
Zero-point energy: 125.5 kcal/mol
Entropy at 298.15 K (vibrations below 60 cm^-1 counted as 60): 505.7 J/(mol K)
Rotational constants (GHz): 1.343, 0.260, 0.251

### CO[C@](O)(Cc1ccc(Cl)cc1)C(N)=O, C10H12ClNO3

Vibrational wavenumbers, cm⁻¹: 32, 42, 51, 88, 124, 142, 171, 195, 227, 274, 283, 306, 333, 341, 371, 403, 418, 432, 496, 515, 536, 570, 608, 623, 644, 680, 732, 736, 786, 834, 846, 862, 879, 967, 987, 1033, 1038, 1089, 1109, 1120, 1124, 1156, 1180, 1195, 1199, 1221, 1235, 1243, 1310, 1334, 1346, 1371, 1438, 1466, 1477, 1481, 1503, 1522, 1531, 1618, 1623, 1646, 1758, 3028, 3061, 3116, 3117, 3158, 3178, 3199, 3211, 3214, 3592, 3669, 3731
Zero-point energy: 133.2 kcal/mol
Entropy at 298.15 K (vibrations below 60 cm^-1 counted as 60): 507.9 J/(mol K)
Rotational constants (GHz): 1.199, 0.270, 0.258

### CO[C@](O)(Cc1ccc(F)cc1)C(=O)O, C10H11FO4

Vibrational wavenumbers, cm⁻¹: 34, 44, 74, 76, 103, 147, 173, 211, 227, 287, 304, 349, 363, 399, 423, 428, 463, 494, 500, 542, 572, 614, 635, 647, 725, 754, 780, 799, 832, 852, 864, 924, 959, 981, 1032, 1037, 1065, 1111, 1127, 1178, 1179, 1184, 1198, 1231, 1234, 1265, 1276, 1321, 1336, 1350, 1368, 1448, 1458, 1477, 1486, 1505, 1521, 1554, 1643, 1660, 1804, 3016, 3072, 3103, 3133, 3160, 3184, 3200, 3215, 3217, 3735, 3761
Zero-point energy: 126.4 kcal/mol
Entropy at 298.15 K (vibrations below 60 cm^-1 counted as 60): 495.2 J/(mol K)
Rotational constants (GHz): 1.375, 0.335, 0.318